**Computed reaction enthalpies from bond strengths (isolated molecules, 298.15 K, bond dissociation enthalpies in kJ/mol, machine-learned potential, ±3 kJ/mol)**

O=C(O)CCc1cccc(-c2ccccc2)c1 + OO → O=C(O)CO + OCc1cccc(-c2ccccc2)c1: ΔH -194.3 kJ/mol
  broken: C-C in O=C(O)CCc1cccc(-c2ccccc2)c1 312.7, O-O in OO 209.5
  formed: C-O in O=C(O)CO 379.1, C-O in OCc1cccc(-c2ccccc2)c1 337.4

O=C(O)CCc1cccc(C(=O)O)c1 + CCl → CCCc1cccc(C(=O)O)c1 + O=C(O)Cl: ΔH 13.1 kJ/mol
  broken: C-C in O=C(O)CCc1cccc(C(=O)O)c1 392.8, C-Cl in CCl 349.7
  formed: C-C in CCCc1cccc(C(=O)O)c1 377.4, C-Cl in O=C(O)Cl 352.0

O=C(O)CCc1cccc(CO)c1 + F → O=C(O)CCc1cccc(F)c1 + CO: ΔH 53.9 kJ/mol
  broken: C-C in O=C(O)CCc1cccc(CO)c1 414.6, F-H in F 570.3
  formed: C-F in O=C(O)CCc1cccc(F)c1 529.4, C-H in CO 401.6